Calculated enthalpies of isomers (gas phase, 298.15 K, machine-learned potential, ±0.8 kJ/mol)

C6H13N:

isomer: ΔH relative to the lowest isomer listed (kJ/mol)
- C/C=C\N(C)CC: 14
- C/C=C/N(C)CC: 0

C11H18O2:

- CC(=O)[C@@H]1C[C@H](C(C)C)CCC1=O: 0
- CC(=O)[C@@H]1C[C@@H](C(C)C)CCC1=O: 0